Conformers of N#CN1CCC[C@H](Cl)CC1 (computed, isolated molecules, atoms numbered as in the SMILES, hydrogens last, ±0.1 kcal/mol)

{"conformer": "1", "shape": "differs in other angles", "energy_above_the_lowest_kcal_per_mol": 0.00}
{"conformer": "2", "shape": "differs in other angles", "energy_above_the_lowest_kcal_per_mol": 0.04}
{"conformer": "3", "shape": "differs in other angles", "energy_above_the_lowest_kcal_per_mol": 1.75}
{"conformer": "4", "shape": "differs in other angles", "energy_above_the_lowest_kcal_per_mol": 2.23}
{"conformer": "5", "shape": "differs in other angles", "energy_above_the_lowest_kcal_per_mol": 2.74}